# Torsional energies of O=C/C=C/CF (computed, gas phase, the rest relaxed at each angle, atoms numbered as in the SMILES, hydrogens last, ±0.1 kcal/mol)

| C3-C4-C5-F6 angle (degrees) | torsional energy (kcal/mol) |
| --- | --- |
| 0 | 0.0 |
| 30 | 1.5 |
| 60 | 3.6 |
| 90 | 2.7 |
| 120 | 1.5 |
| 150 | 1.8 |
| 180 | 2.7 |
| 210 | 1.8 |
| 240 | 1.5 |
| 270 | 2.7 |
| 300 | 3.6 |
| 330 | 1.5 |